Conformers of C#CC[C@@H]1CS1, calculated (gas phase, atoms numbered as in the SMILES, hydrogens last, from a machine-learned potential, ±0.4 kJ/mol):

conformer: shape, relative energy (kJ/mol)
1: C2-C3-C4-C5 -84°, 0.0
2: C2-C3-C4-C5 157°, 2.5